Conformers (computed, gas phase, atoms numbered as in the SMILES, hydrogens last, ±0.1 kcal/mol):

**CC/C(=C/c1ccc(F)cc1)C1CC1**

conformer: shape, energy above the lowest (kcal/mol)
1: C1-C2-C3-C4 118°; C3-C4-C5-C6 -144°; C2-C3-C12-C13 -132°, 0.00
2: C1-C2-C3-C4 -1°; C3-C4-C5-C6 144°; C2-C3-C12-C13 137°, 0.38

**CC/C(=C\c1ccc(F)cc1)C1CC1**

1: C1-C2-C3-C4 108°; C3-C4-C5-C6 140°; C2-C3-C12-C13 -151°, 0.00
2: C1-C2-C3-C4 -131°; C3-C4-C5-C6 137°; C2-C3-C12-C13 77°, 0.43
3: C1-C2-C3-C4 125°; C3-C4-C5-C6 51°; C2-C3-C12-C13 94°, 0.75

**BrCSSCc1ccccc1**

1: Br1-C2-S3-S4 69°; C2-S3-S4-C5 88°; S3-S4-C5-C6 -60°; S4-C5-C6-C7 103°, 0.00
2: Br1-C2-S3-S4 -79°; C2-S3-S4-C5 91°; S3-S4-C5-C6 57°; S4-C5-C6-C7 -103°, 0.52
3: Br1-C2-S3-S4 -74°; C2-S3-S4-C5 93°; S3-S4-C5-C6 177°; S4-C5-C6-C7 89°, 0.99
4: Br1-C2-S3-S4 70°; C2-S3-S4-C5 86°; S3-S4-C5-C6 63°; S4-C5-C6-C7 74°, 2.43
5: Br1-C2-S3-S4 70°; C2-S3-S4-C5 86°; S3-S4-C5-C6 179°; S4-C5-C6-C7 89°, 2.44

**COC[C@@H](CC=O)CCC(C)=O**

1: C1-O2-C3-C4 -179°; O2-C3-C4-C5 -64°; C3-C4-C5-C6 -163°; C4-C5-C6-O7 5°; C3-C4-C8-C9 60°, 0.00
2: C1-O2-C3-C4 73°; O2-C3-C4-C5 56°; C3-C4-C5-C6 -150°; C4-C5-C6-O7 1°; C3-C4-C8-C9 171°, 0.52
3: C1-O2-C3-C4 176°; O2-C3-C4-C5 165°; C3-C4-C5-C6 -176°; C4-C5-C6-O7 92°; C3-C4-C8-C9 57°, 1.14
4: C1-O2-C3-C4 -177°; O2-C3-C4-C5 180°; C3-C4-C5-C6 -68°; C4-C5-C6-O7 -3°; C3-C4-C8-C9 92°, 1.60
5: C1-O2-C3-C4 179°; O2-C3-C4-C5 -74°; C3-C4-C5-C6 54°; C4-C5-C6-O7 -125°; C3-C4-C8-C9 52°, 1.82

**C=C[C@@H](O/C=C/F)c1ccc([N+](=O)[O-])cc1**

1: C1-C2-C3-O4 -130°; C2-C3-O4-C5 -163°; C3-O4-C5-C6 -5°; C2-C3-C8-C9 94°; C10-C11-N12-O13 1°, 0.00
2: C1-C2-C3-O4 124°; C2-C3-O4-C5 -166°; C3-O4-C5-C6 -4°; C2-C3-C8-C9 90°; C10-C11-N12-O13 -179°, 0.13
3: C1-C2-C3-O4 122°; C2-C3-O4-C5 -67°; C3-O4-C5-C6 -137°; C2-C3-C8-C9 79°; C10-C11-N12-O13 1°, 0.48
4: C1-C2-C3-O4 121°; C2-C3-O4-C5 -68°; C3-O4-C5-C6 139°; C2-C3-C8-C9 63°; C10-C11-N12-O13 178°, 0.53
5: C1-C2-C3-O4 134°; C2-C3-O4-C5 -76°; C3-O4-C5-C6 4°; C2-C3-C8-C9 88°; C10-C11-N12-O13 1°, 0.71

**C=C[C@@H](O/C=C\F)c1ccc([N+](=O)[O-])cc1**

1: C1-C2-C3-O4 123°; C2-C3-O4-C5 -68°; C3-O4-C5-C6 176°; C2-C3-C8-C9 61°; C10-C11-N12-O13 -2°, 0.00
2: C1-C2-C3-O4 124°; C2-C3-O4-C5 -169°; C3-O4-C5-C6 -145°; C2-C3-C8-C9 86°; C10-C11-N12-O13 -1°, 0.17
3: C1-C2-C3-O4 125°; C2-C3-O4-C5 -176°; C3-O4-C5-C6 19°; C2-C3-C8-C9 -76°; C10-C11-N12-O13 0°, 0.23
4: C1-C2-C3-O4 123°; C2-C3-O4-C5 -66°; C3-O4-C5-C6 -26°; C2-C3-C8-C9 -121°; C10-C11-N12-O13 -179°, 0.42